**Computed vibrations (gas phase, harmonic)**

COC(=O)[C@@H]1C[C@H]1/C=C\C1CC1, C10H14O2

Vibrational wavenumbers, cm⁻¹: 23, 46, 58, 105, 114, 156, 176, 200, 212, 281, 311, 340, 396, 426, 544, 647, 700, 736, 761, 778, 832, 838, 864, 895, 919, 920, 948, 968, 988, 993, 1051, 1066, 1076, 1082, 1092, 1117, 1140, 1150, 1177, 1186, 1206, 1209, 1222, 1228, 1244, 1278, 1343, 1355, 1433, 1464, 1474, 1479, 1496, 1501, 1509, 1512, 1702, 1782, 3066, 3132, 3145, 3148, 3148, 3150, 3150, 3161, 3178, 3198, 3207, 3232, 3246, 3248
Zero-point energy: 581.2 kJ/mol
Entropy at 298.15 K (vibrations below 60 cm^-1 counted as 60): 467.4 J/(mol K)
Rotational constants (GHz): 3.479, 0.328, 0.321

COC(=O)[C@@H]1C[C@@H]1/C=C/CC(C)=O, C10H14O3

Vibrational wavenumbers, cm⁻¹: 11, 35, 46, 68, 92, 127, 139, 154, 176, 198, 249, 267, 327, 371, 384, 418, 443, 474, 535, 608, 679, 766, 808, 829, 835, 868, 878, 914, 941, 968, 1002, 1008, 1042, 1051, 1083, 1089, 1117, 1132, 1156, 1186, 1200, 1214, 1232, 1239, 1267, 1289, 1314, 1332, 1393, 1417, 1432, 1471, 1480, 1481, 1487, 1495, 1496, 1508, 1714, 1775, 1779, 3040, 3055, 3065, 3111, 3119, 3147, 3149, 3150, 3163, 3167, 3175, 3181, 3211, 3248
Zero-point energy: 589.0 kJ/mol
Entropy at 298.15 K (vibrations below 60 cm^-1 counted as 60): 505.0 J/(mol K)
Rotational constants (GHz): 1.102, 0.434, 0.344

COC(=O)[C@@H]1C[C@H]1/C=C/CC(C)=O, C10H14O3

Vibrational wavenumbers, cm⁻¹: 20, 33, 44, 65, 93, 98, 138, 151, 172, 200, 245, 267, 310, 341, 366, 397, 446, 517, 562, 628, 692, 755, 785, 834, 855, 881, 903, 915, 939, 980, 1000, 1002, 1046, 1066, 1084, 1100, 1113, 1120, 1150, 1173, 1186, 1210, 1230, 1244, 1264, 1291, 1327, 1350, 1370, 1394, 1443, 1471, 1480, 1480, 1486, 1496, 1504, 1509, 1713, 1777, 1783, 3042, 3053, 3066, 3113, 3116, 3134, 3148, 3156, 3163, 3163, 3165, 3181, 3210, 3254
Zero-point energy: 588.9 kJ/mol
Entropy at 298.15 K (vibrations below 60 cm^-1 counted as 60): 509.3 J/(mol K)
Rotational constants (GHz): 1.811, 0.280, 0.260

COC(=O)[C@@H]1C[C@H]1/C=C\CC(C)=O, C10H14O3

Vibrational wavenumbers, cm⁻¹: 17, 34, 45, 56, 87, 135, 146, 153, 182, 191, 251, 279, 323, 354, 399, 415, 488, 526, 568, 611, 692, 743, 763, 819, 852, 873, 884, 909, 954, 969, 985, 994, 1038, 1058, 1065, 1083, 1115, 1125, 1155, 1186, 1198, 1210, 1227, 1248, 1266, 1286, 1298, 1336, 1392, 1416, 1458, 1472, 1479, 1483, 1490, 1496, 1499, 1508, 1701, 1774, 1781, 3039, 3066, 3067, 3110, 3127, 3144, 3149, 3150, 3162, 3177, 3182, 3191, 3207, 3250
Zero-point energy: 589.5 kJ/mol
Entropy at 298.15 K (vibrations below 60 cm^-1 counted as 60): 503.8 J/(mol K)
Rotational constants (GHz): 1.137, 0.463, 0.362

COC(=O)[C@@H]1C[C@@H]1/C=C/CCl, C8H11ClO2

Vibrational wavenumbers, cm⁻¹: 24, 52, 84, 108, 135, 155, 175, 204, 246, 298, 336, 389, 437, 458, 493, 675, 715, 782, 834, 837, 856, 881, 931, 939, 995, 1006, 1046, 1083, 1102, 1117, 1132, 1160, 1186, 1206, 1217, 1238, 1247, 1278, 1309, 1329, 1419, 1431, 1481, 1491, 1497, 1497, 1508, 1719, 1781, 3067, 3090, 3149, 3150, 3150, 3163, 3167, 3176, 3181, 3211, 3249
Zero-point energy: 468.2 kJ/mol
Entropy at 298.15 K (vibrations below 60 cm^-1 counted as 60): 458.0 J/(mol K)
Rotational constants (GHz): 1.334, 0.440, 0.361

COC(=O)[C@@H]1C[C@@H]1/C=C/CO, C8H12O3

Vibrational wavenumbers, cm⁻¹: 34, 58, 84, 105, 137, 161, 181, 208, 247, 321, 335, 367, 404, 430, 454, 539, 677, 784, 830, 834, 851, 888, 936, 954, 1001, 1008, 1044, 1052, 1082, 1107, 1128, 1134, 1176, 1186, 1209, 1217, 1238, 1245, 1289, 1324, 1358, 1412, 1428, 1435, 1481, 1495, 1497, 1508, 1515, 1718, 1781, 3024, 3067, 3095, 3147, 3149, 3149, 3164, 3172, 3181, 3210, 3249, 3835
Zero-point energy: 504.4 kJ/mol
Entropy at 298.15 K (vibrations below 60 cm^-1 counted as 60): 455.9 J/(mol K)
Rotational constants (GHz): 1.941, 0.491, 0.430